# Bond lengths and angles (calculated, gas phase, atoms numbered as in the SMILES, hydrogens last)

## CN(c1cccnn1)[C@H]1CCCCC[C@H]2CCCC[C@@H]21

bond: length (Å)
- C1-N2: 1.445
- N2-C3: 1.363
- C3:C4: 1.416
- C4:C5: 1.369
- C5:C6: 1.397
- C6:N7: 1.325
- N7:N8: 1.329
- N2-C9: 1.466
- C9-C10: 1.544
- C10-C11: 1.528
- C11-C12: 1.525
- C12-C13: 1.530
- C13-C14: 1.546
- C14-C15: 1.536
- C15-C16: 1.531
- C16-C17: 1.522
- C17-C18: 1.521
- C18-C19: 1.524
- C19-C20: 1.531
- N8:C3: 1.345
- C20-C9: 1.545
- C20-C15: 1.542

angle: value (degrees)
- C1-N2-C3: 119.4
- C1-N2-C9: 118.8
- C3-N2-C9: 121.3
- N2-C3-C4: 121.2
- N2-C3-N8: 117.5
- C4-C3-N8: 121.4
- C3-C4-C5: 117.3
- C4-C5-C6: 118.2
- C5-C6-N7: 122.5
- C6-N7-N8: 120.2
- N7-N8-C3: 120.5
- N2-C9-C10: 109.4
- N2-C9-C20: 113.3
- C10-C9-C20: 113.7

## CN(c1cccnn1)[C@H]1CCCCC[C@@H]2CCCC[C@@H]21

bond: length (Å)
- C1-N2: 1.446
- N2-C3: 1.365
- C3:C4: 1.415
- C4:C5: 1.369
- C5:C6: 1.397
- C6:N7: 1.325
- N7:N8: 1.330
- N2-C9: 1.469
- C9-C10: 1.534
- C10-C11: 1.536
- C11-C12: 1.536
- C12-C13: 1.531
- C13-C14: 1.529
- C14-C15: 1.543
- C15-C16: 1.533
- C16-C17: 1.522
- C17-C18: 1.522
- C18-C19: 1.524
- C19-C20: 1.532
- N8:C3: 1.345
- C20-C9: 1.532
- C20-C15: 1.542

angle: value (degrees)
- C1-N2-C3: 118.5
- C1-N2-C9: 118.9
- C3-N2-C9: 119.8
- N2-C3-C4: 121.3
- N2-C3-N8: 117.4
- C4-C3-N8: 121.4
- C3-C4-C5: 117.3
- C4-C5-C6: 118.1
- C5-C6-N7: 122.6
- C6-N7-N8: 120.1
- N7-N8-C3: 120.5
- N2-C9-C10: 108.5
- N2-C9-C20: 110.9
- C10-C9-C20: 117.0

## Oc1ccc(-c2ccccc2)nn1

bond: length (Å)
- O1-C2: 1.344
- C2:C3: 1.399
- C3:C4: 1.368
- C4:C5: 1.409
- C5-C6: 1.479
- C6:C7: 1.396
- C7:C8: 1.390
- C8:C9: 1.390
- C9:C10: 1.392
- C10:C11: 1.388
- C5:N12: 1.329
- N12:N13: 1.335
- N13:C2: 1.318
- C11:C6: 1.397

angle: value (degrees)
- O1-C2-C3: 119.0
- O1-C2-N13: 117.1
- C3-C2-N13: 123.9
- C2-C3-C4: 116.0
- C3-C4-C5: 118.5
- C4-C5-C6: 121.8
- C4-C5-N12: 121.7
- C6-C5-N12: 116.5
- C5-C6-C7: 120.9
- C5-C6-C11: 120.0
- C7-C6-C11: 119.1
- C6-C7-C8: 120.5
- C7-C8-C9: 120.1
- C8-C9-C10: 119.7

## O=S(=O)(NCCO)[C@H]1CC[C@@H](C(F)F)C1

bond: length (Å)
- O1=S2: 1.430
- S2=O3: 1.430
- S2-N4: 1.645
- N4-C5: 1.467
- C5-C6: 1.515
- C6-O7: 1.412
- S2-C8: 1.772
- C8-C9: 1.525
- C9-C10: 1.528
- C10-C11: 1.541
- C11-C12: 1.507
- C12-F13: 1.375
- C12-F14: 1.356
- C11-C15: 1.548
- C15-C8: 1.535

angle: value (degrees)
- O1-S2-O3: 121.4
- O1-S2-N4: 108.5
- O1-S2-C8: 107.1
- O3-S2-N4: 106.7
- O3-S2-C8: 107.4
- N4-S2-C8: 104.4
- S2-N4-C5: 119.9
- N4-C5-C6: 110.2
- C5-C6-O7: 112.5
- S2-C8-C9: 114.3
- S2-C8-C15: 113.7
- C9-C8-C15: 105.6
- C8-C9-C10: 102.2
- C9-C10-C11: 104.9

## CC(=O)N[C@]1(O)N[C@]1(F)Oc1ccnc([N+](=O)[O-])c1

bond: length (Å)
- C1-C2: 1.500
- C2=O3: 1.225
- C2-N4: 1.360
- N4-C5: 1.427
- C5-O6: 1.363
- C5-N7: 1.454
- N7-C8: 1.429
- C8-F9: 1.346
- C8-O10: 1.371
- O10-C11: 1.365
- C11:C12: 1.389
- C12:C13: 1.391
- C13:N14: 1.333
- N14:C15: 1.316
- C15-N16: 1.491
- N16=O17: 1.225
- N16-O18: 1.213
- C15:C19: 1.380
- C8-C5: 1.484
- C19:C11: 1.390

angle: value (degrees)
- C1-C2-O3: 122.6
- C1-C2-N4: 116.4
- O3-C2-N4: 120.9
- C2-N4-C5: 120.5
- N4-C5-O6: 115.5
- N4-C5-N7: 113.5
- N4-C5-C8: 120.0
- O6-C5-N7: 117.2
- O6-C5-C8: 119.5
- N7-C5-C8: 58.2
- C5-N7-C8: 62.0
- N7-C8-F9: 118.2
- N7-C8-O10: 114.4
- N7-C8-C5: 59.9